# Electron affinities of radicals, computed (gas phase, 298.15 K, ±1.8 kJ/mol)

radical: anion; electron affinity (kJ/mol)
[NH]C(=O)C1CO1: [NH-]C(=O)C1CO1; 291
NC(=O)[C]1CO1: NC(=O)[C-]1CO1; 137
[NH]CC1CO1: [NH-]CC1CO1; 96